Conformers (calculated, isolated molecules, atoms numbered as in the SMILES, hydrogens last, from a machine-learned potential, ±0.1 kcal/mol)

O=C(N[C@H]1CCN[C@H]2CCC[C@@H]21)C1CC1

conformer: shape | energy above the lowest (kcal/mol)
- 1: O1-C2-N3-C4 -3°; C2-N3-C4-C5 146°; O1-C2-C13-C14 -32°; N3 on C4 equatorial; C9 on C8 equatorial; C11 on C12 equatorial | 0.00
- 2: O1-C2-N3-C4 2°; C2-N3-C4-C5 103°; O1-C2-C13-C14 -33°; N3 on C4 equatorial; C9 on C8 equatorial; C11 on C12 equatorial | 0.23
- 3: O1-C2-N3-C4 3°; C2-N3-C4-C5 83°; O1-C2-C13-C14 -34°; N3 on C4 equatorial; C9 on C8 equatorial; C11 on C12 equatorial | 0.98
- 4: O1-C2-N3-C4 0°; C2-N3-C4-C5 -65°; O1-C2-C13-C14 33°; N3 on C4 equatorial; C9 on C8 equatorial; C11 on C12 equatorial | 1.98
- 5: O1-C2-N3-C4 -8°; C2-N3-C4-C5 147°; O1-C2-C13-C14 138°; N3 on C4 equatorial; C9 on C8 equatorial; C11 on C12 equatorial | 3.19

O=C(N[C@H]1CCN[C@@H]2CCC[C@H]21)C1CC1

- 1: O1-C2-N3-C4 2°; C2-N3-C4-C5 79°; O1-C2-C13-C14 -35°; N3 on C4 axial; C9 on C8 equatorial; C11 on C12 equatorial | 0.00
- 2: O1-C2-N3-C4 1°; C2-N3-C4-C5 144°; O1-C2-C13-C14 33°; N3 on C4 axial; C9 on C8 equatorial; C11 on C12 equatorial | 0.66
- 3: O1-C2-N3-C4 -3°; C2-N3-C4-C5 145°; O1-C2-C13-C14 141°; N3 on C4 axial; C9 on C8 equatorial; C11 on C12 equatorial | 2.83
- 4: O1-C2-N3-C4 -1°; C2-N3-C4-C5 145°; O1-C2-C13-C14 -148°; N3 on C4 axial; C9 on C8 equatorial; C11 on C12 equatorial | 3.73

O=C(N[C@H]1CCN[C@@H]2CCC[C@@H]21)C1CC1

- 1: O1-C2-N3-C4 -1°; C2-N3-C4-C5 114°; O1-C2-C13-C14 36°; N3 on C4 axial; C9 on C8 equatorial; C11 on C12 axial | 0.00
- 2: O1-C2-N3-C4 169°; C2-N3-C4-C5 170°; O1-C2-C13-C14 28°; N3 on C4 axial; C9 on C8 equatorial; C11 on C12 axial | 2.15
- 3: O1-C2-N3-C4 3°; C2-N3-C4-C5 77°; O1-C2-C13-C14 -142°; N3 on C4 axial; C9 on C8 equatorial; C11 on C12 axial | 2.34
- 4: O1-C2-N3-C4 -5°; C2-N3-C4-C5 162°; O1-C2-C13-C14 -148°; N3 on C4 axial; C9 on C8 equatorial; C11 on C12 axial | 2.49
- 5: O1-C2-N3-C4 5°; C2-N3-C4-C5 81°; O1-C2-C13-C14 -36° | 2.94

O=C(N[C@H]1CCN[C@H]2CCC[C@H]2C1)c1ncnc2ccccc12

- 1: O1-C2-N3-C4 2°; C2-N3-C4-C5 80°; O1-C2-C14-N15 -172° | 0.00
- 2: O1-C2-N3-C4 6°; C2-N3-C4-C5 78°; O1-C2-C14-N15 -166° | 1.03
- 3: O1-C2-N3-C4 5°; C2-N3-C4-C5 80°; O1-C2-C14-N15 -167° | 1.06
- 4: O1-C2-N3-C4 0°; C2-N3-C4-C5 78°; O1-C2-C14-N15 179° | 2.47

O=C(N[C@H]1CCN[C@@H]2CCC[C@H]2C1)c1ncnc2ccccc12

- 1: O1-C2-N3-C4 0°; C2-N3-C4-C5 73°; O1-C2-C14-N15 -176° | 0.00
- 2: O1-C2-N3-C4 -5°; C2-N3-C4-C5 153°; O1-C2-C14-N15 168° | 0.48
- 3: O1-C2-N3-C4 0°; C2-N3-C4-C5 78°; O1-C2-C14-N15 -177° | 0.64
- 4: O1-C2-N3-C4 0°; C2-N3-C4-C5 152°; O1-C2-C14-N15 179° | 0.70
- 5: O1-C2-N3-C4 5°; C2-N3-C4-C5 -60°; O1-C2-C14-N15 -169° | 1.25

O=C(N[C@H]1CCN[C@@H]2CCC[C@@H]2C1)c1ncnc2ccccc12

- 1: O1-C2-N3-C4 2°; C2-N3-C4-C5 77°; O1-C2-C14-N15 -174° | 0.00
- 2: O1-C2-N3-C4 -5°; C2-N3-C4-C5 163°; O1-C2-C14-N15 174° | 0.09
- 3: O1-C2-N3-C4 -2°; C2-N3-C4-C5 159°; O1-C2-C14-N15 176° | 1.22
- 4: O1-C2-N3-C4 -5°; C2-N3-C4-C5 153°; O1-C2-C14-N15 168° | 1.98
- 5: O1-C2-N3-C4 4°; C2-N3-C4-C5 75°; O1-C2-C14-N15 -169° | 3.43